Calculated acidities (isolated molecules, 298.15 K, from a machine-learned potential, ±0.02 eV)

N=CCC=O

{"ion_formed": "N=C[CH-]C=O", "atom": "C", "deprotonation_enthalpy_ev": 14.742}

OCC1C=CC(O)C=C1

{"ion_formed": "[O-]CC1C=CC(O)C=C1", "atom": "O", "deprotonation_enthalpy_ev": 15.495}
{"ion_formed": "[O-]C1C=CC(CO)C=C1", "atom": "O", "deprotonation_enthalpy_ev": 15.976}

OCC1C=C1C(F)(F)F

{"ion_formed": "[O-]CC1C=C1C(F)(F)F", "atom": "O", "deprotonation_enthalpy_ev": 16.018}

O=C(CCO)OCCl

{"ion_formed": "O=C([CH-]CO)OCCl", "atom": "C", "deprotonation_enthalpy_ev": 15.331}
{"ion_formed": "O=C(CC[O-])OCCl", "atom": "O", "deprotonation_enthalpy_ev": 15.668}